**Proton affinities, computed (gas phase, 298.15 K, machine-learned potential, ±0.03 eV)**

CC#CCC(=O)OC(=O)CC(F)F:

ion formed: atom | proton affinity (eV)
CC#CCC(=[OH+])OC(=O)CC(F)F: O | 8.415
CC#CCC(=O)OC(=[OH+])CC(F)F: O | 8.405

CC#CCC(=O)OC(=O)CSC:

CC#CCC(=O)OC(=[OH+])CSC: O | 8.710
CC#CCC(=[OH+])OC(=O)CSC: O | 8.672
CC#CCC(=O)OC(=O)C[SH+]C: S | 8.601

CC(=O)CC(=O)OC(=O)Cc1ccc(N)cc1:

CC(=O)CC(=O)OC(=O)Cc1ccc([NH3+])cc1: N | 9.547
CC(=O)CC(=[OH+])OC(=O)Cc1ccc(N)cc1: O | 9.210
CC(=O)CC(=O)OC(=[OH+])Cc1ccc(N)cc1: O | 8.985

CC(=O)NCC(=O)OC(=O)CC(F)(F)F:

CC(=[OH+])NCC(=O)OC(=O)CC(F)(F)F: O | 9.181

CC(=O)NCC(=O)OC(=O)CC1CC1:

CC(=[OH+])NCC(=O)OC(=O)CC1CC1: O | 9.429
CC(=O)NCC(=O)OC(=[OH+])CC1CC1: O | 9.089

CC(=O)NCC(=O)OC(=O)Cc1ccc(Cl)cc1:

CC(=[OH+])NCC(=O)OC(=O)Cc1ccc(Cl)cc1: O | 9.191
CC(=O)NCC(=O)OC(=[OH+])Cc1ccc(Cl)cc1: O | 8.831